One bond to hydrogen stretched or pressed, calculated positions (Å) and forces (eV/Å, ±0.009). Atoms in the order of the SMILES, hydrogens last

molecule                                bond    relaxed length (Å)  length (Å)  force on H, away from its neighbour (eV/Å)  energy above the relaxed shape (eV)
CC(=O)N[C@@H]1O[C@@H]1S                 C7–H14  1.082               0.953       6.531                                       0.370
Nc1ccc([C@@H](S)c2ccccc2)cc1            N1–H17  1.007               0.926       4.714                                       0.173
C[S@@](=O)[C@@H](Nc1ccc(N)cc1)C(=O)O    C4–H19  1.093               1.202       -2.566                                      0.156
C=C[C@@H](O)/C=C\c1ccc(C(F)(F)F)cc1     C8–H24  1.081               1.406       -4.749                                      1.040
CC(C)(C)[C@H]1C=C[C@H](S(C)(=O)=O)C=C1  C4–H23  1.088               1.306       -3.962                                      0.528
C=CCC(=C=O)C=C                          C3–H13  1.093               1.203       -2.543                                      0.155
CSC(C)=[N+]=[N-]                        C4–H11  1.089               1.416       -4.418                                      0.985

CC(=O)N[C@@H]1O[C@@H]1S

atom x y z Fx Fy Fz
C1 2.618 0.271 -0.280 -0.029 0.001 0.035
C2 1.277 0.000 -0.911 0.010 -0.005 0.015
O3 1.150 -0.236 -2.095 -0.003 0.000 -0.013
N4 0.211 0.021 -0.046 0.011 0.008 0.000
C5 -1.112 -0.085 -0.517 -0.009 0.064 0.070
O6 -2.011 0.961 -0.149 0.053 0.058 -0.068
C7 -2.229 -0.348 0.389 5.301 2.838 2.193
S8 -1.879 -0.633 2.112 0.030 -0.003 0.036
H9 2.563 0.424 0.795 0.000 -0.010 -0.018
H10 3.041 1.156 -0.748 0.013 0.016 -0.010
H11 3.277 -0.567 -0.494 0.005 -0.008 -0.004
H12 0.349 0.311 0.906 -0.003 -0.001 0.000
H13 -1.149 -0.403 -1.548 -0.004 -0.005 -0.014
H14 -3.012 -0.780 0.061 -5.381 -2.959 -2.223
H15 -2.986 -0.037 2.569 0.007 0.004 0.002

Nc1ccc([C@@H](S)c2ccccc2)cc1

atom x y z Fx Fy Fz
N1 -3.715 1.147 -2.589 -0.623 -1.469 4.292
C2 -2.555 1.147 -1.811 -0.033 -0.044 0.071
C3 -1.297 1.066 -2.409 -0.008 0.002 0.015
C4 -0.151 1.014 -1.627 -0.013 0.008 0.006
C5 -0.220 1.038 -0.235 -0.036 -0.001 -0.015
C6 1.058 0.912 0.553 0.024 0.004 0.025
S7 1.053 1.834 2.139 0.001 0.003 -0.011
C8 1.444 -0.514 0.902 -0.038 -0.023 0.005
C9 2.760 -0.781 1.284 0.010 0.009 -0.002
C10 3.154 -2.068 1.620 -0.025 -0.026 -0.001
C11 2.232 -3.111 1.581 0.005 0.021 -0.018
C12 0.921 -2.854 1.201 0.006 0.002 0.009
C13 0.527 -1.562 0.863 -0.020 0.016 -0.014
C14 -1.480 1.119 0.357 0.030 -0.008 -0.009
C15 -2.631 1.170 -0.417 0.034 -0.001 -0.015
H16 -4.511 1.573 -2.143 0.042 -0.084 0.047
H17 -3.597 1.477 -3.446 0.605 1.592 -4.397
H18 -1.217 1.042 -3.488 0.005 0.000 -0.014
H19 0.816 0.947 -2.110 0.003 0.001 -0.009
H20 1.868 1.331 -0.044 0.005 0.002 -0.002
H21 0.788 3.037 1.610 -0.009 -0.008 0.000
H22 3.474 0.032 1.322 0.008 0.001 0.000
H23 4.178 -2.260 1.910 0.008 0.003 0.005
H24 2.537 -4.115 1.840 0.003 -0.008 0.005
H25 0.201 -3.659 1.162 0.004 0.006 0.004
H26 -0.493 -1.373 0.557 0.028 -0.003 0.009
H27 -1.558 1.149 1.434 -0.004 0.006 0.005
H28 -3.599 1.230 0.062 -0.013 -0.001 0.006

C[S@@](=O)[C@@H](Nc1ccc(N)cc1)C(=O)O

atom x y z Fx Fy Fz
C1 2.693 0.993 -0.748 0.020 0.008 0.009
S2 2.300 2.218 0.491 -0.110 0.036 -0.118
O3 2.309 3.544 -0.214 0.027 -0.037 0.026
C4 0.506 1.813 0.661 -0.801 0.146 -2.135
N5 0.342 0.522 1.232 -0.040 0.069 -0.079
C6 -0.295 -0.517 0.516 0.003 -0.035 -0.025
C7 -0.867 -1.562 1.246 0.020 0.030 0.017
C8 -1.477 -2.629 0.611 -0.012 -0.020 0.014
C9 -1.541 -2.693 -0.783 0.015 0.016 -0.030
N10 -2.102 -3.805 -1.425 -0.021 -0.022 0.050
C11 -0.969 -1.655 -1.511 -0.003 0.004 -0.004
C12 -0.351 -0.581 -0.873 0.001 -0.019 0.003
C13 -0.138 2.899 1.537 -0.013 0.002 -0.101
O14 -0.831 2.605 2.472 0.004 -0.001 0.012
O15 0.105 4.152 1.179 -0.014 0.002 0.040
H16 2.149 1.241 -1.658 -0.001 0.002 0.010
H17 2.430 0.007 -0.371 -0.002 -0.006 0.002
H18 3.764 1.061 -0.922 0.001 -0.002 0.001
H19 0.056 1.918 -0.449 0.930 -0.171 2.386
H20 -0.038 0.615 2.166 -0.022 0.018 -0.018
H21 -0.834 -1.533 2.328 -0.004 -0.003 -0.010
H22 -1.910 -3.424 1.203 0.000 0.001 -0.001
H23 -2.810 -4.269 -0.879 0.021 0.008 -0.019
H24 -2.447 -3.606 -2.349 -0.009 0.005 -0.025
H25 -0.997 -1.680 -2.593 0.000 -0.002 0.014
H26 0.079 0.196 -1.487 0.003 -0.017 -0.004
H27 0.835 4.179 0.519 0.005 -0.010 -0.014

C=C[C@@H](O)/C=C\c1ccc(C(F)(F)F)cc1

atom x y z Fx Fy Fz
C1 -0.428 2.360 3.383 -0.026 0.017 -0.009
C2 -1.417 2.281 2.493 0.028 0.010 0.031
C3 -1.471 1.242 1.417 0.010 -0.013 -0.011
O4 -2.626 0.409 1.584 -0.006 -0.002 -0.013
C5 -1.571 1.877 0.063 -0.023 0.016 0.023
C6 -0.948 1.459 -1.044 -0.038 0.005 -0.025
C7 -0.114 0.253 -1.179 0.017 0.416 -0.153
C8 1.032 0.296 -1.976 1.017 3.398 -1.886
C9 1.841 -0.823 -2.125 0.161 0.319 -0.211
C10 1.496 -2.007 -1.487 -0.078 -0.017 0.066
C11 2.364 -3.223 -1.602 0.039 -0.007 -0.022
F12 3.268 -3.110 -2.579 -0.009 -0.002 0.008
F13 3.042 -3.455 -0.466 -0.016 0.012 -0.014
F14 1.645 -4.325 -1.848 -0.001 0.017 0.004
C15 0.343 -2.076 -0.710 -0.034 0.021 0.008
C16 -0.459 -0.954 -0.561 0.086 -0.101 -0.021
H17 -0.417 3.118 4.153 -0.004 -0.015 -0.010
H18 0.405 1.669 3.351 0.008 -0.004 0.002
H19 -2.249 2.976 2.527 -0.004 0.001 -0.001
H20 -0.564 0.632 1.469 -0.001 0.001 0.005
H21 -2.662 0.151 2.508 -0.001 0.001 0.010
H22 -2.183 2.770 0.005 0.019 -0.017 -0.006
H23 -1.048 2.060 -1.941 0.025 -0.025 0.016
H24 1.377 1.494 -2.627 -1.181 -4.036 2.206
H25 2.729 -0.777 -2.737 -0.001 -0.014 0.008
H26 0.066 -3.008 -0.238 0.003 -0.006 0.003
H27 -1.372 -1.015 0.016 0.007 0.028 -0.010

CC(C)(C)[C@H]1C=C[C@H](S(C)(=O)=O)C=C1

atom x y z Fx Fy Fz
C1 -3.053 -0.766 -0.024 -0.046 0.060 0.012
C2 -2.035 0.287 -0.461 0.180 0.187 -0.083
C3 -1.706 0.097 -1.938 0.030 -0.015 -0.035
C4 -2.660 1.667 -0.251 1.916 2.369 -1.259
C5 -0.746 0.160 0.413 0.047 0.014 -0.026
C6 -0.132 -1.206 0.325 0.016 0.035 -0.017
C7 1.107 -1.457 -0.101 0.001 -0.015 0.011
C8 2.057 -0.376 -0.501 -0.011 0.008 0.016
S9 3.611 -0.547 0.400 -0.029 0.038 0.006
C10 3.157 -0.327 2.093 0.026 -0.015 0.020
O11 4.062 -1.898 0.229 0.013 -0.027 -0.003
O12 4.458 0.546 0.017 0.002 -0.009 -0.004
C13 1.505 1.001 -0.324 -0.003 -0.010 0.007
C14 0.261 1.230 0.101 0.023 -0.012 0.016
H15 -3.994 -0.609 -0.550 -0.019 -0.008 -0.005
H16 -3.251 -0.700 1.047 -0.007 -0.008 0.013
H17 -2.717 -1.777 -0.251 0.010 0.017 -0.005
H18 -2.614 0.182 -2.537 0.001 0.007 0.003
H19 -1.271 -0.886 -2.122 -0.010 0.000 0.004
H20 -0.998 0.851 -2.286 -0.027 -0.017 0.024
H21 -2.836 1.861 0.809 0.119 0.150 -0.044
H22 -3.621 1.718 -0.765 0.133 0.151 -0.077
H23 -1.908 2.623 -0.726 -2.345 -2.860 1.422
H24 -1.085 0.311 1.445 -0.012 0.002 0.024
H25 -0.751 -2.043 0.619 -0.009 -0.025 0.006
H26 1.479 -2.471 -0.151 -0.005 0.003 -0.001
H27 2.418 -0.526 -1.525 0.004 -0.007 -0.021
H28 2.437 -1.090 2.371 0.004 0.000 -0.002
H29 2.752 0.671 2.227 -0.006 0.010 -0.005
H30 4.080 -0.446 2.656 -0.018 0.004 -0.014
H31 2.174 1.823 -0.541 0.004 0.005 -0.001
H32 -0.057 2.257 0.223 0.016 -0.029 0.013

C=CCC(=C=O)C=C

atom x y z Fx Fy Fz
C1 0.865 0.524 2.642 -0.003 0.017 -0.036
C2 -0.125 0.230 1.801 -0.074 0.032 -0.010
C3 -0.113 0.567 0.343 -1.867 1.112 -0.497
C4 -0.101 -0.654 -0.551 -0.063 0.117 0.005
C5 0.143 -1.843 -0.023 -0.016 -0.001 0.036
O6 0.348 -2.891 0.436 0.000 0.011 -0.020
C7 -0.314 -0.552 -1.989 0.014 -0.023 -0.036
C8 -0.512 0.601 -2.640 -0.001 -0.010 -0.016
H9 1.750 1.047 2.304 -0.005 -0.001 0.008
H10 0.812 0.255 3.687 0.006 -0.009 -0.006
H11 -0.998 -0.299 2.168 0.013 0.005 -0.010
H12 0.749 1.198 0.112 -0.098 0.056 -0.027
H13 -1.099 1.200 0.070 2.092 -1.326 0.577
H14 -0.306 -1.480 -2.548 0.001 0.018 0.012
H15 -0.520 1.553 -2.131 -0.002 0.007 0.002
H16 -0.668 0.605 -3.708 0.004 -0.007 0.017

CSC(C)=[N+]=[N-]

atom x y z Fx Fy Fz
C1 0.403 1.296 -1.512 0.012 0.003 -0.012
S2 -0.979 1.127 -0.354 -0.001 -0.004 -0.024
C3 -0.612 -0.383 0.426 0.192 0.208 0.297
C4 0.333 -0.538 1.582 -1.186 2.201 2.495
N5 -1.181 -1.448 -0.064 -0.108 -0.166 0.028
N6 -1.692 -2.377 -0.482 0.057 0.100 0.031
H7 1.352 1.268 -0.983 -0.009 0.005 -0.005
H8 0.290 2.268 -1.990 -0.003 -0.013 0.008
H9 0.368 0.517 -2.269 0.003 0.005 0.010
H10 1.356 -0.292 1.295 -0.099 0.247 0.243
H11 -0.044 0.323 2.641 1.221 -2.701 -3.277
H12 0.321 -1.562 1.952 -0.079 0.115 0.205